Calculated conformers (isolated molecules, atoms numbered as in the SMILES, hydrogens last, ±0.4 kJ/mol)

**CCc1c[nH]c2cc(C3CC3)ccc12**

conformer: shape | relative energy (kJ/mol)
- 1: C1-C2-C3-C4 -108°; C7-C8-C9-C10 146° | 0.00
- 2: C1-C2-C3-C4 108°; C7-C8-C9-C10 -28° | 2.82
- 3: C1-C2-C3-C4 0°; C7-C8-C9-C10 -47° | 2.96
- 4: C1-C2-C3-C4 61°; C7-C8-C9-C10 -54° | 8.00

**CCc1c[nH]c2cc(CO)ccc12**

- 1: C1-C2-C3-C4 -108°; C7-C8-C9-O10 -48°; C8-C9-O10-H24 -52° | 0.00
- 2: C1-C2-C3-C4 106°; C7-C8-C9-O10 -48°; C8-C9-O10-H24 -53° | 0.02
- 3: C1-C2-C3-C4 -5°; C7-C8-C9-O10 -43°; C8-C9-O10-H24 -55° | 0.06
- 4: C1-C2-C3-C4 -107°; C7-C8-C9-O10 80°; C8-C9-O10-H24 47° | 0.66
- 5: C1-C2-C3-C4 -109°; C7-C8-C9-O10 -11°; C8-C9-O10-H24 176° | 3.56

**CCc1c[nH]c2cc(SC)ccc12**

- 1: C1-C2-C3-C4 110°; C7-C8-S9-C10 1° | 0.00
- 2: C1-C2-C3-C4 -108°; C7-C8-S9-C10 -115° | 1.14
- 3: C1-C2-C3-C4 109°; C7-C8-S9-C10 -116° | 1.14
- 4: C1-C2-C3-C4 108°; C7-C8-S9-C10 -107° | 1.15
- 5: C1-C2-C3-C4 -1°; C7-C8-S9-C10 111° | 1.16

**CCc1ccc2c(C(=O)OC)c[nH]c2c1**

- 1: C1-C2-C3-C4 -78°; C6-C7-C8-O9 1°; C7-C8-O10-C11 180° | 0.00
- 2: C1-C2-C3-C4 -80°; C6-C7-C8-O9 178°; C7-C8-O10-C11 180° | 0.97
- 3: C1-C2-C3-C4 -180°; C6-C7-C8-O9 0°; C7-C8-O10-C11 -180° | 2.44
- 4: C1-C2-C3-C4 -179°; C6-C7-C8-O9 -179°; C7-C8-O10-C11 180° | 3.37